Conformers of C[S@](=O)C/C(O)=C/Oc1ccccc1 (computed, isolated molecules, atoms numbered as in the SMILES, hydrogens last, machine-learned potential, ±0.4 kJ/mol):

conformer: shape | ΔE (kJ/mol)
1: C1-S2-C4-C5 58°; S2-C4-C5-O6 -97°; C4-C5-O6-H20 177°; C5-C7-O8-C9 130°; C7-O8-C9-C10 -18° | 0.0
2: C1-S2-C4-C5 175°; S2-C4-C5-O6 84°; C4-C5-O6-H20 -174°; C5-C7-O8-C9 -127°; C7-O8-C9-C10 -161° | 4.4
3: C1-S2-C4-C5 50°; S2-C4-C5-O6 -98°; C4-C5-O6-H20 178°; C5-C7-O8-C9 -138°; C7-O8-C9-C10 -159° | 7.5
4: C1-S2-C4-C5 -74°; S2-C4-C5-O6 79°; C4-C5-O6-H20 -179°; C5-C7-O8-C9 139°; C7-O8-C9-C10 158° | 8.9
5: C1-S2-C4-C5 -58°; S2-C4-C5-O6 -60°; C4-C5-O6-H20 -178°; C5-C7-O8-C9 138°; C7-O8-C9-C10 161° | 10.3